Effects of one substituent, computed (isolated molecules)

Length of the C-C bond

| substituent | molecule | length of the C-C bond (Å) |
| --- | --- | --- |
| carboxy | O=C(O)CCN[N+](=O)[O-] | 1.516 |
| H | CCN[N+](=O)[O-] | 1.519 |
| methoxycarbonyl | COC(=O)CCN[N+](=O)[O-] | 1.521 |
| methyl | CCCN[N+](=O)[O-] | 1.521 |
| trifluoromethyl | O=[N+]([O-])NCCC(F)(F)F | 1.526 |
| ethynyl | C#CCCN[N+](=O)[O-] | 1.530 |
| phenyl | O=[N+]([O-])NCCc1ccccc1 | 1.531 |

Length of the C:C bond

| substituent | molecule | length of the C:C bond (Å) |
| --- | --- | --- |
| bromo | Fc1nc(Br)c[nH]1 | 1.361 |
| carbamoyl | NC(=O)c1c[nH]c(F)n1 | 1.362 |
| methylsulfonyl | CS(=O)(=O)c1c[nH]c(F)n1 | 1.363 |
| benzyl | Fc1nc(Cc2ccccc2)c[nH]1 | 1.363 |
| mercapto | Fc1nc(S)c[nH]1 | 1.364 |
| methoxycarbonyl | COC(=O)c1c[nH]c(F)n1 | 1.366 |
| vinyl | C=Cc1c[nH]c(F)n1 | 1.368 |
| dimethylamino | CN(C)c1c[nH]c(F)n1 | 1.371 |

Length of the C=O bond

| substituent | molecule | length of the C=O bond (Å) |
| --- | --- | --- |
| chloro | COCC(=O)NCCl | 1.213 |
| cyano | COCC(=O)NCC#N | 1.216 |
| methylthio | COCC(=O)NCSC | 1.219 |
| H | CNC(=O)COC | 1.220 |
| acetyl | COCC(=O)NCC(C)=O | 1.221 |
| carbamoyl | COCC(=O)NCC(N)=O | 1.226 |
| hydroxymethyl | COCC(=O)NCCO | 1.227 |
| carboxy | COCC(=O)NCC(=O)O | 1.230 |